## Isomers of C6H4F3NO2 (computed, isolated molecules, 298.15 K, machine-learned potential, ±0.9 kJ/mol)

isomer	enthalpy above the lowest of these (kJ/mol)
N#C[C@H]1C[C@@H](C(F)(F)F)OC1=O	4
N#C[C@H]1C[C@H](C(F)(F)F)OC1=O	0